Electron affinities of radicals, calculated (gas phase, 298.15 K, machine-learned potential, ±0.5 kcal/mol)

{"radical": "NC[CH]S(=O)(=O)NCC(F)(F)F", "anion": "NC[CH-]S(=O)(=O)NCC(F)(F)F", "electron_affinity_kcal_per_mol": 55.3}
{"radical": "NCCS(=O)(=O)[N]CC(F)(F)F", "anion": "NCCS(=O)(=O)[N-]CC(F)(F)F", "electron_affinity_kcal_per_mol": 79.8}
{"radical": "C=CCC([O])(CC(N)=O)OC", "anion": "C=CCC([O-])(CC(N)=O)OC", "electron_affinity_kcal_per_mol": 75.4}
{"radical": "C=CCC(O)([CH]C(N)=O)OC", "anion": "C=CCC(O)([CH-]C(N)=O)OC", "electron_affinity_kcal_per_mol": 49.5}
{"radical": "C=CCC(O)(CC([NH])=O)OC", "anion": "C=CCC(O)(CC([NH-])=O)OC", "electron_affinity_kcal_per_mol": 78.6}
{"radical": "Cc1ccc(C[O])nn1", "anion": "Cc1ccc(C[O-])nn1", "electron_affinity_kcal_per_mol": 54.6}
{"radical": "CN(C)CCc1cccc(C[NH])c1", "anion": "CN(C)CCc1cccc(C[NH-])c1", "electron_affinity_kcal_per_mol": 23.1}
{"radical": "C=CC[N]C(=O)NCBr", "anion": "C=CC[N-]C(=O)NCBr", "electron_affinity_kcal_per_mol": 72.2}
{"radical": "[NH]c1nccc(F)n1", "anion": "[NH-]c1nccc(F)n1", "electron_affinity_kcal_per_mol": 64.0}